Calculated geometry and vibrations of OB(O)CC[C@H](Br)c1ccco1, C7H10BBrO3 (isolated molecules, Å, at the energy minimum):

Vibrational wavenumbers, cm⁻¹: 24, 29, 57, 82, 90, 152, 183, 236, 264, 298, 421, 428, 466, 515, 526, 608, 622, 641, 690, 737, 751, 753, 821, 841, 881, 899, 939, 961, 994, 1010, 1030, 1038, 1094, 1106, 1155, 1180, 1190, 1221, 1254, 1287, 1296, 1360, 1374, 1418, 1422, 1427, 1455, 1496, 1543, 1636, 3016, 3052, 3068, 3115, 3147, 3258, 3269, 3292, 3848, 3895
Zero-point energy: 107.0 kcal/mol
Entropy at 298.15 K (vibrations below 60 cm^-1 counted as 60): 472.7 J/(mol K)
Rotational constants (GHz): 0.743, 0.500, 0.344

22
OB(O)CC[C@H](Br)c1ccco1
O 1.4172 -1.8957 -2.3500
B 0.6999 -1.9371 -1.1859
O 1.2156 -2.6732 -0.1619
C -0.6831 -1.2056 -0.9993
C -1.2208 -1.1464 0.4331
C -0.3003 -0.3515 1.3470
Br -1.0741 -0.3387 3.1637
C -0.0597 1.0322 0.9028
C 1.0740 1.7694 0.7735
C 0.6687 3.0472 0.2716
C -0.6777 2.9827 0.1356
O -1.1410 1.7613 0.5104
H 1.0128 -1.3524 -3.0256
H 2.0436 -3.0926 -0.4076
H -0.6285 -0.1960 -1.4181
H -1.4156 -1.7329 -1.6201
H -2.2083 -0.6864 0.4499
H -1.3172 -2.1510 0.8420
H 0.6537 -0.8528 1.4726
H 2.0696 1.4415 1.0150
H 1.2918 3.8941 0.0480
H -1.4205 3.6837 -0.1966